**Reaction energies (calculated, gas phase, 298.15 K, ±0.03 eV)**

| reaction | type | reaction enthalpy (eV) | ΔG (eV) | log10 K |
| --- | --- | --- | --- | --- |
| C=CCC1CC1C=CC1CC1 + ClCl (chlorine) -> C=CCC1C(Cl)C1C=CC1CC1 + Cl (hydrogen chloride) | chlorination of a saturated carbon | -1.161 | -1.140 | 19.3 |
| C=CCC1CC1C=CC1CC1 + [H][H] (hydrogen) -> CCCC1CC1C=CC1CC1 | hydrogenation of the C=C bond | -1.274 | -0.924 | 15.6 |